Computed bond dissociation enthalpies (gas phase, 298.15 K, machine-learned potential, ±2 kJ/mol)

C[Si](C)(C)C1C=CC=C1

bond	radicals formed	bond dissociation enthalpy (kJ/mol)
C-Si	C[Si](C)C + [CH]1C=CC=C1	322.8
C-H	C[Si](C)(C)[C]1C=CC=C1 + [H] (hydrogen atom)	353.9
C-Si	[CH3] (methyl radical) + C[Si](C)C1C=CC=C1	387.6
C-H	[CH2][Si](C)(C)C1C=CC=C1 + [H] (hydrogen atom)	423.5
C-H	C[Si](C)(C)C1C=[C]C=C1 + [H] (hydrogen atom)	483.7
C-H	C[Si](C)(C)C1[C]=CC=C1 + [H] (hydrogen atom)	484.9

C#CC1CCCCC1C

bond	radicals formed	bond dissociation enthalpy (kJ/mol)
C-H	C#C[C]1CCCCC1C + [H] (hydrogen atom)	366.1
C-C	C#CC1[CH]CCCC1 + [CH3] (methyl radical)	377.8
C-H	C#CC1CCCC[C]1C + [H] (hydrogen atom)	410.6
C-H	C#CC1C[CH]CCC1C + [H] (hydrogen atom)	414.5
C-H	C#CC1CC[CH]CC1C + [H] (hydrogen atom)	414.9
C-H	C#CC1CCC[CH]C1C + [H] (hydrogen atom)	415.0
C-H	C#CC1[CH]CCCC1C + [H] (hydrogen atom)	417.8
C-H	C#CC1CCCCC1[CH2] + [H] (hydrogen atom)	426.0
C-C	[C]#C + CC1[CH]CCCC1	522.2
C-H	[C]#CC1CCCCC1C + [H] (hydrogen atom)	556.5